**Bond strengths, calculated (gas phase, 298.15 K, from a machine-learned potential, ±2 kJ/mol)**

**CSCNC(=O)NCOC(C)=O**

| bond | radicals formed | bond dissociation enthalpy (kJ/mol) |
| --- | --- | --- |
| C-S | C[S] + [CH2]NC(=O)NCOC(C)=O | 286.0 |
| C-S | methyl radical ([CH3]) + CC(=O)OCNC(=O)NC[S] | 313.6 |
| C-N | [CH2]SC + CC(=O)OCNC([NH])=O | 358.9 |
| C-O | [CH2]NC(=O)NCSC + CC([O])=O | 365.7 |
| C-H | CS[CH]NC(=O)NCOC(C)=O + hydrogen atom ([H]) | 386.3 |
| C-H | [CH2]SCNC(=O)NCOC(C)=O + hydrogen atom ([H]) | 394.4 |
| C-C | CSCNC(=O)NCO[C]=O + methyl radical ([CH3]) | 396.8 |
| C-N | CSCNC([NH])=O + [CH2]OC(C)=O | 398.9 |
| C-N | CSC[NH] + CC(=O)OCN[C]=O | 402.1 |
| C-N | CSCN[C]=O + CC(=O)OC[NH] | 407.8 |
| C-H | [CH2]C(=O)OCNC(=O)NCSC + hydrogen atom ([H]) | 412.1 |
| C-H | CSCNC(=O)N[CH]OC(C)=O + hydrogen atom ([H]) | 419.4 |
| C-O | CSCNC(=O)NC[O] + acetyl radical (C[C]=O) | 423.2 |
| N-H | CSC[N]C(=O)NCOC(C)=O + hydrogen atom ([H]) | 429.8 |
| N-H | CSCNC(=O)[N]COC(C)=O + hydrogen atom ([H]) | 444.1 |

**C=Cc1ccc(C(N)=O)nn1**

| bond | radicals formed | bond dissociation enthalpy (kJ/mol) |
| --- | --- | --- |
| C-C | C=Cc1cc[c]nn1 + N[C]=O | 426.1 |
| C-H | C=[C]c1ccc(C(N)=O)nn1 + hydrogen atom ([H]) | 443.2 |
| C-N | C=Cc1ccc([C]=O)nn1 + amino radical ([NH2]) | 443.6 |
| C-H | [CH]=Cc1ccc(C(N)=O)nn1 + hydrogen atom ([H]) | 463.8 |
| C-H | C=Cc1[c]cc(C(N)=O)nn1 + hydrogen atom ([H]) | 463.9 |
| C-H | C=Cc1c[c]c(C(N)=O)nn1 + hydrogen atom ([H]) | 478.5 |
| C-C | vinyl radical ([CH]=C) + NC(=O)c1cc[c]nn1 | 478.9 |
| N-H | C=Cc1ccc(C([NH])=O)nn1 + hydrogen atom ([H]) | 488.9 |